## Reaction energies (computed, gas phase, 298.15 K, ±3 kJ/mol)

reaction	type	reaction enthalpy (kJ/mol)	Gibbs energy of reaction (kJ/mol)	log10 K
CC(=O)CCc1cccc(CO)c1 + C#N (hydrogen cyanide) ⇌ CC(O)(C#N)CCc1cccc(CO)c1	addition of hydrogen cyanide to the carbonyl group	-44	8	-1.4
CC(=O)CCc1cccc(CO)c1 + CO (methanol) ⇌ COC(C)(O)CCc1cccc(CO)c1	addition of methanol to the carbonyl group	-37	22	-3.8
CC(=O)CCc1cccc(CO)c1 + [H][H] (hydrogen) ⇌ CC(O)CCc1cccc(CO)c1	hydrogenation of the C=O bond	-57	-19	3.3
CC(=O)CCc1cccc(CO)c1 + O (water) ⇌ CC(O)(O)CCc1cccc(CO)c1	hydration of the carbonyl group	-23	29	-5.1